# Calculated geometry and vibrations (isolated molecules, Å, at the energy minimum)

## COC(=O)COC(=O)NCC1CC1, C8H13NO4

Frequencies (harmonic, cm-1): 22, 34, 42, 64, 85, 104, 146, 162, 211, 238, 266, 306, 328, 363, 395, 477, 532, 575, 597, 696, 721, 779, 792, 814, 849, 885, 914, 942, 967, 1026, 1039, 1050, 1062, 1077, 1090, 1144, 1186, 1188, 1201, 1205, 1220, 1226, 1246, 1279, 1302, 1314, 1372, 1419, 1436, 1466, 1474, 1482, 1484, 1497, 1509, 1521, 1553, 1800, 1821, 3059, 3068, 3093, 3124, 3138, 3146, 3151, 3151, 3176, 3184, 3228, 3242, 3632
Zero-point energy: 134.9 kcal/mol
Entropy at 298.15 K (vibrations below 60 cm^-1 counted as 60): 497.4 J/(mol K)
Rotational constants (GHz): 1.451, 0.390, 0.340

26
COC(=O)COC(=O)NCC1CC1 C8H13NO4
C 0.6063 -1.4598 2.1039
C -0.9645 1.3871 -1.7456
C -1.8555 0.6388 -2.6943
C 0.5130 1.4229 -2.0189
H -1.3946 0.1791 -3.5577
H -2.6939 0.0977 -2.2849
H -1.0291 -0.7833 4.0402
O 0.7482 -1.6549 3.4200
O 1.4555 1.0034 0.5855
H -1.2253 1.3417 -0.6971
H 1.0067 -0.6375 -2.0215
H -0.2092 -1.8890 5.1781
H 2.5713 -0.6517 1.9320
H 0.9774 2.2734 -1.5246
O -0.4458 -1.3549 1.5360
H 2.4479 -2.3807 1.5436
C 1.9669 -1.4116 1.4420
C 1.4775 0.1129 -0.2308
H -2.7550 2.6177 -2.2112
H -1.4520 2.6779 -3.4792
C -0.4864 -1.7188 4.1447
N 1.1984 0.2299 -1.5503
H 0.6919 1.5156 -3.0908
H -1.1009 -2.5330 3.7705
O 1.8423 -1.1663 0.0596
C -1.8911 2.1435 -2.6492

## COC(=O)COC(=O)NCCO, C6H11NO5

Frequencies (harmonic, cm-1): 40, 62, 70, 99, 115, 150, 162, 182, 212, 250, 303, 334, 365, 395, 470, 514, 572, 583, 600, 706, 727, 800, 858, 905, 918, 952, 1024, 1056, 1080, 1109, 1124, 1186, 1191, 1221, 1247, 1262, 1287, 1295, 1314, 1397, 1411, 1418, 1431, 1467, 1482, 1484, 1499, 1508, 1512, 1552, 1796, 1803, 3053, 3071, 3076, 3092, 3105, 3134, 3151, 3157, 3190, 3636, 3789
Zero-point energy: 117.2 kcal/mol
Entropy at 298.15 K (vibrations below 60 cm^-1 counted as 60): 472.3 J/(mol K)
Rotational constants (GHz): 1.519, 0.616, 0.500

23
COC(=O)COC(=O)NCCO C6H11NO5
H 0.7869 1.0946 -1.7995
N 2.2456 -0.6574 -0.1556
O -1.2826 -0.4534 -0.0055
C -3.5585 0.5868 0.8068
H -3.9022 -0.3604 0.4007
H -0.6114 -1.0560 2.9403
H 1.6738 0.6048 -3.2483
C 2.5922 -0.0068 -1.4095
H 3.1264 0.9175 -1.1963
C 1.4481 0.0046 0.7113
O 0.5549 -0.8706 -2.4096
H -0.0837 -0.8789 -1.6895
C 1.3578 0.2854 -2.2554
O -2.4678 0.3673 1.7145
O 1.2584 1.1975 0.7419
H 2.0655 -1.6452 -0.2065
H -4.3349 1.0581 1.3966
H 3.2615 -0.6801 -1.9407
O 0.8673 -0.8695 1.5869
H -0.0910 0.6217 2.6702
H -3.2411 1.2341 -0.0054
C -1.3791 -0.1572 1.1591
C -0.2862 -0.3366 2.1936

## COC(=O)COC(=O)NCN, C5H10N2O4

Frequencies (harmonic, cm-1): 32, 40, 62, 82, 105, 145, 176, 216, 229, 318, 342, 370, 376, 420, 493, 583, 611, 684, 711, 795, 857, 867, 878, 985, 1044, 1054, 1064, 1136, 1164, 1186, 1222, 1243, 1289, 1311, 1339, 1393, 1405, 1420, 1466, 1482, 1491, 1497, 1507, 1549, 1670, 1789, 1805, 3069, 3090, 3097, 3144, 3153, 3156, 3185, 3514, 3603, 3663
Zero-point energy: 106.6 kcal/mol
Entropy at 298.15 K (vibrations below 60 cm^-1 counted as 60): 462.0 J/(mol K)
Rotational constants (GHz): 2.399, 0.557, 0.519

21
COC(=O)COC(=O)NCN C5H10N2O4
H 1.2582 1.0128 3.0858
H 0.5346 2.4756 0.0019
O 0.1429 -2.9442 -1.8079
H 1.7526 2.5443 2.7928
C -2.2314 -1.8244 -1.7663
C 1.3218 -0.9290 -1.3486
N 0.9516 1.9747 3.0272
C -0.0814 2.0925 2.0299
C 0.0821 -1.7631 -1.5882
O 0.4820 -0.4666 1.0853
O 1.0650 0.3986 -0.9262
H -2.2008 -2.3155 -2.7350
C 0.5989 0.4839 0.3445
H -3.0504 -1.1173 -1.7170
H 1.8590 -0.8442 -2.2893
O -1.0426 -1.0490 -1.5660
H -0.8981 1.4351 2.3159
H -2.3208 -2.5752 -0.9861
N 0.2946 1.7591 0.6619
H 1.9339 -1.4625 -0.6260
H -0.4517 3.1144 2.0114

## COC(=O)COC(=O)NCN(C)C, C7H14N2O4

Frequencies (harmonic, cm-1): 25, 32, 48, 72, 90, 107, 144, 161, 216, 230, 250, 257, 275, 328, 351, 365, 405, 438, 471, 522, 574, 647, 693, 724, 788, 849, 897, 914, 1016, 1045, 1057, 1071, 1073, 1080, 1122, 1177, 1187, 1192, 1219, 1238, 1248, 1280, 1304, 1326, 1385, 1409, 1420, 1443, 1465, 1466, 1482, 1486, 1486, 1497, 1500, 1509, 1513, 1527, 1554, 1801, 1825, 2958, 2971, 3068, 3071, 3075, 3082, 3092, 3120, 3136, 3142, 3151, 3152, 3184, 3664
Zero-point energy: 141.7 kcal/mol
Entropy at 298.15 K (vibrations below 60 cm^-1 counted as 60): 509.3 J/(mol K)
Rotational constants (GHz): 2.446, 0.307, 0.306

27
COC(=O)COC(=O)NCN(C)C C7H14N2O4
C 0.1829 -0.0515 -2.4538
H -3.2116 0.4933 2.8821
N -1.1631 0.8567 2.9236
H 0.1246 -0.6154 2.2586
C -2.3311 0.2802 2.2784
H -0.4153 2.7027 3.5487
H 0.8964 0.8655 2.8613
O 2.3192 -0.9473 -1.7734
O 0.2467 0.7741 -1.3119
O -0.4158 -1.0227 -0.0995
C 2.3747 -2.6795 -3.7591
H -2.4987 0.6834 1.2704
C 1.3901 -0.9611 -2.5320
H 3.3069 -2.1290 -3.8503
O 1.2772 -1.7733 -3.5897
C -0.0093 0.1141 -0.1486
C -1.2920 2.2962 3.0449
H 2.4372 -3.3516 -2.9078
H -0.7193 -0.6588 -2.4583
H -1.4045 2.7979 2.0729
H -2.2092 -0.7973 2.1957
H 0.6424 1.8172 0.7020
H -2.1694 2.5302 3.6451
C 0.0659 0.4698 2.2791
H 2.1607 -3.2292 -4.6678
H 0.1802 0.6119 -3.3146
N 0.2342 0.9234 0.9038

## COC(=O)COC(=O)NCSC, C6H11NO4S

Frequencies (harmonic, cm-1): 34, 40, 62, 80, 98, 116, 148, 164, 188, 213, 234, 278, 312, 344, 365, 438, 540, 569, 580, 692, 711, 726, 764, 788, 864, 916, 972, 981, 1024, 1043, 1065, 1087, 1187, 1192, 1219, 1241, 1268, 1291, 1306, 1337, 1370, 1420, 1466, 1470, 1476, 1482, 1495, 1498, 1509, 1552, 1798, 1818, 3049, 3068, 3080, 3092, 3144, 3147, 3150, 3151, 3152, 3185, 3631
Zero-point energy: 113.9 kcal/mol
Entropy at 298.15 K (vibrations below 60 cm^-1 counted as 60): 496.3 J/(mol K)
Rotational constants (GHz): 1.517, 0.426, 0.363

23
COC(=O)COC(=O)NCSC C6H11NO4S
H -0.3385 -0.8138 -2.6817
H -1.9200 -1.9726 0.9124
H 1.7162 -0.0886 2.0452
H 0.8421 4.0227 0.4388
O 1.7001 2.3067 1.2341
S -2.2329 -2.1563 -2.0355
H 0.5061 0.7516 3.0394
H -1.2952 -0.0111 -1.4141
O -0.2743 -0.6122 1.7871
C -1.1379 -2.9082 -0.8116
H -1.9030 -0.0713 -3.0761
C 0.7218 0.3515 2.0520
C -1.3436 -0.6140 -2.3178
H -1.5303 -3.9088 -0.6425
N -1.0617 -2.1875 0.4342
H 1.8166 3.0672 -0.6923
C 1.7404 3.4208 0.3322
H 2.6200 3.9887 0.6103
C 0.6718 1.4761 1.0400
O -0.1750 1.6165 0.2002
H -0.1278 -2.9818 -1.2054
O 1.0201 -1.3110 0.0653
C -0.0152 -1.3646 0.6857

## COC(=O)COC(=O)NCc1ccccc1, C11H13NO4

Frequencies (harmonic, cm-1): 27, 30, 37, 48, 65, 110, 147, 162, 175, 216, 234, 279, 296, 335, 364, 410, 434, 472, 524, 576, 578, 611, 628, 696, 711, 726, 753, 792, 818, 864, 895, 916, 935, 993, 1010, 1017, 1023, 1041, 1050, 1065, 1095, 1112, 1173, 1186, 1193, 1205, 1220, 1233, 1247, 1273, 1294, 1304, 1327, 1361, 1399, 1420, 1467, 1482, 1485, 1491, 1498, 1509, 1536, 1563, 1635, 1654, 1800, 1817, 3061, 3068, 3093, 3113, 3151, 3152, 3167, 3179, 3186, 3187, 3196, 3207, 3638
Zero-point energy: 146.4 kcal/mol
Entropy at 298.15 K (vibrations below 60 cm^-1 counted as 60): 524.9 J/(mol K)
Rotational constants (GHz): 0.960, 0.283, 0.232

29
COC(=O)COC(=O)NCc1ccccc1 C11H13NO4
H -1.7999 1.1849 -2.3957
N 1.1932 -1.7516 0.2191
C 1.2043 -0.8764 1.2491
O 1.2801 2.9264 2.7021
H -2.9130 -0.2560 -4.0755
O 0.7434 2.0175 0.7159
C -1.4345 -2.6452 -2.1823
H 0.4186 4.6582 3.2692
C 0.3675 3.9943 2.4148
H -0.6086 -2.5147 0.7963
H -2.6721 -2.7160 -3.9332
H -1.3246 -3.7212 -2.1262
C -0.9454 -0.4553 -1.3186
C 2.3449 0.9204 2.1527
C -2.3288 -0.6990 -3.2816
H 1.8713 -1.5853 -0.5039
C -0.8078 -1.8408 -1.2336
H -0.6374 3.6006 2.2910
H 3.3483 1.3382 2.1474
H -0.4625 0.1884 -0.5942
H 0.2460 -3.4992 -0.3870
O 0.3579 -0.7609 2.1036
H 2.0999 0.5718 3.1532
C -2.1945 -2.0800 -3.2012
O 2.3468 -0.1364 1.2187
C 1.3566 1.9941 1.7485
H 0.6663 4.5098 1.5062
C -0.0145 -2.4764 -0.1157
C -1.7017 0.1099 -2.3390